**Conformers (calculated, isolated molecules, atoms numbered as in the SMILES, hydrogens last, machine-learned potential, ±0.1 kcal/mol)**

NS(=O)(=O)[C@H]1CC[C@H]2CCN[C@@]2(C(F)(F)F)CC1:

conformer	shape	ΔE (kcal/mol)
1	H19-N1-S2-O3 2°; N1-S2-C5-C6 176°; N11-C12-C13-F14 -61°	0.00
2	H19-N1-S2-O3 -9°; N1-S2-C5-C6 63°; N11-C12-C13-F14 178°	0.10
3	H19-N1-S2-O3 -125°; N1-S2-C5-C6 -64°; N11-C12-C13-F14 178°	0.39
4	H19-N1-S2-O3 -2°; N1-S2-C5-C6 59°; N11-C12-C13-F14 -168°	1.21

NS(=O)(=O)[C@H]1CC[C@@H]2CCOC[C@H]2O1:

conformer	shape	ΔE (kcal/mol)
1	H15-N1-S2-O3 176°; N1-S2-C5-C6 -173°; S2 on C5 equatorial; C9 on C8 equatorial; C12 on C13 equatorial; C7 on C8 equatorial; O14 on C13 equatorial	0.00
2	H15-N1-S2-O3 -18°; N1-S2-C5-C6 179°; S2 on C5 equatorial; C9 on C8 equatorial; C12 on C13 equatorial; C7 on C8 equatorial; O14 on C13 equatorial	0.44
3	H15-N1-S2-O3 10°; N1-S2-C5-C6 -65°; S2 on C5 equatorial; C9 on C8 equatorial; C12 on C13 equatorial; C7 on C8 equatorial; O14 on C13 equatorial	0.82
4	H15-N1-S2-O3 3°; N1-S2-C5-C6 65°; S2 on C5 equatorial; C9 on C8 equatorial; C12 on C13 equatorial; C7 on C8 equatorial; O14 on C13 equatorial	2.25
5	H15-N1-S2-O3 -14°; N1-S2-C5-C6 175°	4.03

NS(=O)(=O)[C@H]1CC[C@H]2COCN[C@H]2C1:

conformer	shape	ΔE (kcal/mol)
1	H15-N1-S2-O3 -140°; N1-S2-C5-C6 -177°; S2 on C5 axial; C9 on C8 equatorial; N12 on C13 axial; C7 on C8 axial; C14 on C13 equatorial; hydrogen bond N12-H···O4 2.01 Å	0.00
2	H15-N1-S2-O3 -5°; N1-S2-C5-C6 62°; S2 on C5 axial; C9 on C8 equatorial; N12 on C13 axial; C7 on C8 axial; C14 on C13 equatorial; hydrogen bond N12-H···O3 2.08 Å	0.25
3	H15-N1-S2-O3 -133°; N1-S2-C5-C6 -65°; S2 on C5 axial; C9 on C8 equatorial; N12 on C13 axial; C7 on C8 axial; C14 on C13 equatorial	2.42
4	H15-N1-S2-O3 3°; N1-S2-C5-C6 173°	3.96
5	H15-N1-S2-O3 6°; N1-S2-C5-C6 -66°	4.01